# Enthalpies of homolysis of C=Cc1cocc1CN (calculated, isolated molecules, 298.15 K, ±0.02 eV)

bond	radicals formed	enthalpy of homolysis (eV)
C-C	[CH]=C (vinyl radical) + NCc1[c]coc1	5.342
C-C	C=Cc1[c]coc1 + [CH2]N	4.419
C-N	[CH2]c1cocc1C=C + [NH2] (amino radical)	3.252
C-H	[CH]=Cc1cocc1CN + [H] (hydrogen atom)	4.782
C-H	C=[C]c1cocc1CN + [H] (hydrogen atom)	4.499
C-H	C=Cc1[c]occ1CN + [H] (hydrogen atom)	5.182
C-H	C=Cc1co[c]c1CN + [H] (hydrogen atom)	5.197
C-H	C=Cc1cocc1[CH]N + [H] (hydrogen atom)	3.678
N-H	C=Cc1cocc1C[NH] + [H] (hydrogen atom)	4.354